# Electron affinities of radicals (computed, gas phase, 298.15 K, ±0.5 kcal/mol)

| radical | anion | electron affinity (kcal/mol) |
| --- | --- | --- |
| [S]c1cc(Cl)[nH]n1 | [S-]c1cc(Cl)[nH]n1 | 55.8 |
| SC1=N[N]C(Cl)=C1 | Sc1cc(Cl)[n-]n1 | 72.4 |
| [O]C(=O)CN1CC1O | O=C([O-])CN1CC1O | 92.5 |
| O=C(O)[CH]N1CC1O | O=C(O)[CH-]N1CC1O | 38.3 |
| N#Cc1cccc(NC(=O)[CH]N)c1 | N#Cc1cccc(NC(=O)[CH-]N)c1 | 42.1 |
| CSc1cccc2c1[N]C(C#N)=C2 | CSc1cccc2cc(C#N)[n-]c12 | 74.8 |